Geometry, computed (isolated molecules, Å, at the energy minimum)

35
C11H21O2P
H -1.2912 -2.1299 -1.2065
H -0.4289 -0.3197 -2.4847
O -0.7707 1.2926 1.2182
O 0.7695 0.3939 -0.9681
H 1.4691 0.9978 -2.8093
C -1.6403 0.7707 -1.0006
C 1.2739 1.4154 -1.8134
H -3.0191 -1.1659 3.1108
C -0.7311 -1.4155 -0.6041
H 4.1607 3.3360 -1.8377
C -1.7413 0.5408 0.5068
H 2.4259 2.4548 -0.2779
H 0.0836 1.0809 0.8209
C -1.2107 -3.2618 2.1979
H -0.9066 -3.7304 3.1336
H -1.8036 -1.2718 4.3974
P -0.7434 -1.4810 2.2268
C 3.5933 2.4759 -2.1565
C 2.5396 1.9461 -1.2254
H -1.4966 1.8205 -1.2506
H -2.5414 -1.4514 0.6036
C 3.8083 1.1754 -1.4330
H -2.5526 0.4193 -1.4885
H 0.5377 2.2182 -1.9244
H 4.5257 1.1556 -0.6279
C -1.5512 -0.9866 0.6405
H -2.2850 -3.4032 2.0645
H 3.3898 2.4339 -3.2165
H 0.2258 -1.8705 -0.3467
C -2.0103 -0.8694 3.4060
H -2.7014 0.8542 0.9122
H -1.9507 0.2164 3.4576
H 3.7388 0.2629 -2.0063
H -0.6840 -3.7667 1.3882
C -0.4817 -0.1376 -1.4072

Structure: CP(C)[C@@H]1C[C@H](OCC2CC2)C[C@@H]1O

19
C7H10N2
H -0.2337 2.8229 1.3954
H -0.7119 2.3101 -0.3038
C 0.1783 -1.6546 -1.6523
H 0.0621 0.4874 -2.3987
H -1.1957 -0.0056 -1.2385
C 0.4063 0.7819 0.8404
H -0.6293 -2.3361 -1.9052
N -1.0392 0.7965 1.1827
H 1.5284 -2.1763 0.0985
H 1.7926 0.1883 -0.6397
C 0.6438 -1.6092 -0.1809
C -0.1611 -0.1509 -1.5469
N -1.6241 0.7435 3.6226
H -0.1740 -1.8513 0.4974
C -1.3284 0.7880 2.5009
C -0.3760 2.0245 0.6821
C 0.7812 -0.0761 -0.3251
H 1.0663 0.7425 1.6990
H 1.0145 -1.8255 -2.3280

Structure: N#CN1C[C@@H]1C1CCC1

26
C10H9F3N2O2
H -1.1245 -1.2164 2.2518
H 1.5628 -0.0065 -0.8474
C 0.6184 0.0931 -0.3430
C -1.7836 0.3949 1.0131
H 2.8337 -3.2668 2.4590
N 1.1877 -1.7431 1.1881
C -2.6032 2.2286 -0.3764
O -3.1427 2.8293 0.5341
C -0.8894 -0.5814 1.4068
C 3.0265 -3.2992 1.3882
N -3.0033 2.3469 -1.6645
H -2.7074 0.5407 1.5533
C -1.5221 1.2226 -0.0789
C 0.3189 -0.7462 0.7282
H 2.6302 -4.2341 0.9933
H -2.5016 1.9216 -2.4198
H 4.0955 -3.2739 1.2068
C -0.2987 1.0638 -0.7388
H 0.8765 -2.2417 2.0032
O 2.8856 -1.6445 -0.3338
F -0.5255 1.6140 -3.0286
F -0.1762 3.2376 -1.6511
F 1.4120 1.8811 -2.1443
H -3.6691 3.0702 -1.8684
C 0.1106 1.9550 -1.8834
C 2.3889 -2.1457 0.6526

Structure: CC(=O)Nc1ccc(C(N)=O)c(C(F)(F)F)c1

30
C16H11NO2
H -2.2921 0.9141 -1.9588
C -3.8097 -0.1058 0.9026
C -0.4584 -1.8115 2.8264
H 0.3938 -2.2568 3.3199
H -1.8166 -2.2607 4.4471
C 2.9082 1.9134 -1.3313
C -3.6730 0.4511 -0.3416
O 0.3916 1.9135 -0.0894
C -1.7173 -1.8164 3.4669
C -2.4144 0.4720 -0.9808
C 4.1428 1.8164 -1.9563
C -2.8089 -1.2639 2.8494
C -2.6950 -0.6777 1.5646
C -1.3343 -0.0704 -0.3479
C 4.4344 0.6638 -2.6720
H 0.6475 -1.2553 1.0877
O -0.0998 -0.0936 -0.9962
C 3.4775 -0.3446 -2.7320
H 4.8597 2.6216 -1.8857
C -1.4257 -0.6685 0.9308
H 2.6157 2.7788 -0.7567
C -0.3123 -1.2501 1.5842
H -3.7759 -1.2674 3.3345
H -4.5275 0.8824 -0.8426
H -4.7720 -0.1189 1.3965
C 2.0219 0.8474 -1.4554
H 5.3817 0.5413 -3.1762
C 0.6967 0.9694 -0.7678
H 3.6749 -1.2557 -3.2813
N 2.2866 -0.2679 -2.1386

Structure: O=C(Oc1cccc2ccccc12)c1ccccn1